Bond lengths and angles, computed (isolated molecules, atoms numbered as in the SMILES, hydrogens last)

NCC(=O)/C=C/[C@H](O)Br

bond,length (Å)
N1-C2,1.444
C2-C3,1.518
C3=O4,1.213
C3-C5,1.488
C5=C6,1.334
C6-C7,1.481
C7-O8,1.376
C7-Br9,1.996

angle,value (degrees)
N1-C2-C3,116.0
C2-C3-O4,121.8
C2-C3-C5,115.7
O4-C3-C5,122.5
C3-C5-C6,120.3
C5-C6-C7,123.7
C6-C7-O8,111.4
C6-C7-Br9,107.2
O8-C7-Br9,110.9

NCC(=O)/C=C/[C@H](O)C=O

bond,length (Å)
N1-C2,1.444
C2-C3,1.518
C3=O4,1.214
C3-C5,1.487
C5=C6,1.333
C6-C7,1.499
C7-O8,1.394
C7-C9,1.517
C9=O10,1.206

angle,value (degrees)
N1-C2-C3,116.1
C2-C3-O4,121.8
C2-C3-C5,115.7
O4-C3-C5,122.5
C3-C5-C6,120.5
C5-C6-C7,123.8
C6-C7-O8,112.9
C6-C7-C9,109.5
O8-C7-C9,110.4
C7-C9-O10,121.1

NCC(=O)/C=C\[C@H](O)C=O

bond,length (Å)
N1-C2,1.443
C2-C3,1.519
C3=O4,1.218
C3-C5,1.479
C5=C6,1.340
C6-C7,1.503
C7-O8,1.401
C7-C9,1.520
C9=O10,1.207

angle,value (degrees)
N1-C2-C3,116.1
C2-C3-O4,121.5
C2-C3-C5,115.9
O4-C3-C5,122.6
C3-C5-C6,124.0
C5-C6-C7,127.3
C6-C7-O8,109.9
C6-C7-C9,109.4
O8-C7-C9,110.0
C7-C9-O10,120.6

NCC(=O)/C=C\[C@H](O)CO

bond,length (Å)
N1-C2,1.443
C2-C3,1.519
C3=O4,1.220
C3-C5,1.478
C5=C6,1.341
C6-C7,1.508
C7-O8,1.419
C7-C9,1.514
C9-O10,1.407

angle,value (degrees)
N1-C2-C3,116.2
C2-C3-O4,120.8
C2-C3-C5,115.6
O4-C3-C5,123.6
C3-C5-C6,124.9
C5-C6-C7,126.0
C6-C7-O8,112.3
C6-C7-C9,110.8
O8-C7-C9,105.7
C7-C9-O10,111.1

NC[C@H](O)/C=C/C(=O)C=O

bond,length (Å)
N1-C2,1.460
C2-C3,1.532
C3-O4,1.405
C3-C5,1.500
C5=C6,1.336
C6-C7,1.471
C7=O8,1.216
C7-C9,1.524
C9=O10,1.205

angle,value (degrees)
N1-C2-C3,108.1
C2-C3-O4,109.8
C2-C3-C5,110.2
O4-C3-C5,112.9
C3-C5-C6,124.6
C5-C6-C7,120.3
C6-C7-O8,125.4
C6-C7-C9,117.4
O8-C7-C9,117.2
C7-C9-O10,123.3

NC[C@H](O)/C=C\C(=O)C=O

bond,length (Å)
N1-C2,1.462
C2-C3,1.529
C3-O4,1.414
C3-C5,1.492
C5=C6,1.343
C6-C7,1.464
C7=O8,1.219
C7-C9,1.526
C9=O10,1.205

angle,value (degrees)
N1-C2-C3,107.5
C2-C3-O4,109.6
C2-C3-C5,111.3
O4-C3-C5,107.4
C3-C5-C6,127.3
C5-C6-C7,123.9
C6-C7-O8,126.1
C6-C7-C9,117.1
O8-C7-C9,116.8
C7-C9-O10,123.5